Enthalpies of isomers, calculated (isolated molecules, 298.15 K, ±0.3 kcal/mol)

C14H22:

isomer: enthalpy above the lowest of these (kcal/mol)
- C#CC[C@@H](C=C)C[C@H](C=C)C(C)(C)C: 0.0
- C#CC[C@@H](C=C)C[C@@H](C=C)C(C)(C)C: 0.2

C11H17F2N5O2:

- CN[C@@H]1CCc2nn[nH]c2N(C)[C@@]1(C)C(F)(F)C(=O)O: 3.1
- CN[C@@H]1CCc2nn[nH]c2N(C)[C@]1(C)C(F)(F)C(=O)O: 0.0